Calculated reaction enthalpies from bond strengths (gas phase, 298.15 K, bond dissociation enthalpies in kcal/mol, ±0.5 kcal/mol)

CC(=O)OCPOC(F)(F)F + Cl (hydrogen chloride) → O=C(CCl)OCPOC(F)(F)F + [H][H] (hydrogen); broken C-H in CC(=O)OCPOC(F)(F)F 98.6, Cl-H in Cl (hydrogen chloride) 103.0; formed C-Cl in O=C(CCl)OCPOC(F)(F)F 74.4, H-H in [H][H] (hydrogen) 104.1; ΔH 201.6 - 178.5 = 23.1 kcal/mol